## Bond lengths and angles, calculated (gas phase, atoms numbered as in the SMILES, hydrogens last)

### O=C(/C=C(/O)Cl)CCO

bond: length (Å)
O1=C2: 1.220
C2-C3: 1.467
C3=C4: 1.341
C4-O5: 1.342
C4-Cl6: 1.712
C2-C7: 1.514
C7-C8: 1.517
C8-O9: 1.413

angle: value (degrees)
O1-C2-C3: 123.9
O1-C2-C7: 121.1
C3-C2-C7: 115.0
C2-C3-C4: 126.3
C3-C4-O5: 120.6
C3-C4-Cl6: 125.1
O5-C4-Cl6: 114.2
C2-C7-C8: 112.3
C7-C8-O9: 111.9

### O=C(/C=C(/O)Cl)Cc1ccc([N+](=O)[O-])cc1

bond: length (Å)
O1=C2: 1.215
C2-C3: 1.467
C3=C4: 1.341
C4-O5: 1.341
C4-Cl6: 1.711
C2-C7: 1.523
C7-C8: 1.507
C8:C9: 1.398
C9:C10: 1.386
C10:C11: 1.387
C11-N12: 1.468
N12=O13: 1.222
N12-O14: 1.222
C11:C15: 1.384
C15:C16: 1.389
C16:C8: 1.394

angle: value (degrees)
O1-C2-C3: 124.7
O1-C2-C7: 120.7
C3-C2-C7: 114.5
C2-C3-C4: 126.1
C3-C4-O5: 120.6
C3-C4-Cl6: 125.0
O5-C4-Cl6: 114.4
C2-C7-C8: 110.1
C7-C8-C9: 119.5
C7-C8-C16: 121.4
C9-C8-C16: 119.2
C8-C9-C10: 120.8
C9-C10-C11: 118.5
C10-C11-N12: 118.9